# Conformers (calculated, isolated molecules, atoms numbered as in the SMILES, hydrogens last, ±0.4 kJ/mol)

## CO/C=[O+]/[O-]

conformer,shape,energy above the lowest (kJ/mol)
1,C1-O2-C3-O4 0°,0.00
2,C1-O2-C3-O4 -180°,19.03

## CP(C)/C=[O+]/[O-]

conformer,shape,energy above the lowest (kJ/mol)
1,C1-P2-C4-O5 -126°,0.00
2,C1-P2-C4-O5 129°,7.28
3,C1-P2-C4-O5 -50°,9.53

## NC/C=[O+]/[O-]

conformer,shape,energy above the lowest (kJ/mol)
1,H6-N1-C2-C3 -76°; N1-C2-C3-O4 128°,0.00
2,H6-N1-C2-C3 63°; N1-C2-C3-O4 112°,0.12
3,H6-N1-C2-C3 -60°; N1-C2-C3-O4 -179°,7.19

## O=C/C=[O+]/[O-]

conformer,shape,energy above the lowest (kJ/mol)
1,O1-C2-C3-O4 180°,0.00
2,O1-C2-C3-O4 0°,13.64